# Heats of reaction, computed (gas phase, 298.15 K, machine-learned potential, ±0.03 eV)

reaction: reaction enthalpy (eV); ΔG (eV)
C=CCC=CCCN + hydrogen chloride, Cl = NCCC=CCCCCl: -0.676; -0.199
C=CCC=CCCN + methane, C = ethylene, C=C + CCC=CCCN: 0.213; 0.174
C=CCC=CCCN + 1,3-butadiene, C=CC=C = NCCC=CCC1CC=CCC1: -1.714; -1.059
C=CCC=CCCN + hydrogen, [H][H] = C=CCCCCCN: -1.182; -0.820
C=CCC=CCP(=O)(OC)OC + chlorine, ClCl = C=CC(Cl)C=CCP(=O)(OC)OC + hydrogen chloride, Cl: -1.269; -1.214
C=CCC=CCP(=O)(OC)OC + bromine, BrBr = COP(=O)(CC=CCC(Br)CBr)OC: -1.260; -0.740
C=CCC=CCP(=O)(OC)OC + hydrogen bromide, Br = C=CCC(Br)CCP(=O)(OC)OC: -0.740; -0.231
C=CCC=CCP(=O)(OC)OC + water, O = C=CCC(O)CCP(=O)(OC)OC: -0.566; -0.015
C=CCC=CCS(C)(=O)=O + 1,3-butadiene, C=CC=C = CS(=O)(=O)CC=CCC1CC=CCC1: -1.742; -1.087
C=CCC=CCS(C)(=O)=O + bromine, BrBr = CS(=O)(=O)CC=CCC(Br)CBr: -1.336; -0.784
C=CCC=CCS(C)(=O)=O + bromine, BrBr = C=CCC(Br)C(Br)CS(C)(=O)=O: -1.136; -0.606
C=CCC=CCS(C)(=O)=O + hydrogen chloride, Cl = C=CCCC(Cl)CS(C)(=O)=O: -0.581; -0.090
CC(=O)CC=CCC(=O)OO + 1,3-butadiene, C=CC=C = CC(=O)CC1CC=CCC1CC(=O)OO: -1.753; -1.064
CC(=O)CC=CCC(=O)OO + chlorine, ClCl = O=C(CCl)CC=CCC(=O)OO + hydrogen chloride, Cl: -1.086; -1.020
CC(=O)CC=CCC(=O)OO + hydrogen, [H][H] = CC(O)CC=CCC(=O)OO: -0.643; -0.207
CC(=O)CC=CCC(=O)OO + water, O = CC(=O)CCC(O)CC(=O)OO: -0.576; -0.043
CC(=O)CC=CCC(C)C + hydrogen bromide, Br = CC(=O)CCC(Br)CC(C)C: -0.846; -0.349
CC(=O)CC=CCC(C)C + chlorine, ClCl = CC(=O)CC=CC(Cl)C(C)C + hydrogen chloride, Cl: -1.337; -1.316
CC(=O)CC=CCC(C)C + water, O = CC(=O)CC(O)CCC(C)C: -0.541; -0.037
CC(=O)CC=CCC(C)C + methanol, CO = COC(C)(O)CC=CCC(C)C: -0.436; 0.161
CC(=O)CC=CCC(N)=O + chlorine, ClCl = CC(=O)CC=CC(Cl)C(N)=O + hydrogen chloride, Cl: -1.099; -1.048
CC(=O)CC=CCC(N)=O + methanol, CO = COC(C)(O)CC=CCC(N)=O: -0.316; 0.255
CC(=O)CC=CCC(N)=O + water, O = CC(=O)CC=CCC(=O)O + ammonia, N: 0.158; 0.147
CC(=O)CC=CCC(N)=O + 1,3-butadiene, C=CC=C = CC(=O)CC1CC=CCC1CC(N)=O: -1.675; -0.993
CC(=O)CC=CCCN + 1,3-butadiene, C=CC=C = CC(=O)CC1CC=CCC1CCN: -1.607; -0.969
CC(=O)CC=CCCN + hydrogen bromide, Br = CC(=O)CCC(Br)CCN: -0.726; -0.291
CC(=O)CC=CCCN + hydroxylamine, NO = CC(CC=CCCN)=NO + water, O: -0.450; -0.417
CC(=O)CC=CCCN + bromine, BrBr = CC(=O)CC(Br)C(Br)CCN: -1.230; -0.758
CC(=O)CC=CCCc1ccccc1 + bromine, BrBr = CC(=O)CC(Br)C(Br)CCc1ccccc1: -1.254; -0.720
CC(=O)CC=CCCc1ccccc1 + water, O = CC(=O)CCC(O)CCc1ccccc1: -0.449; 0.045
CC(=O)CC=CCCc1ccccc1 + water, O = CC(O)(O)CC=CCCc1ccccc1: -0.221; 0.321
CC(=O)CC=CCCc1ccccc1 + water, O = CC(=O)CC(O)CCCc1ccccc1: -0.403; 0.152
CC(=O)CC=CCNC(C)=O + methanol, CO = COC(C)(O)CC=CCNC(C)=O: -0.373; 0.156
CC(=O)CC=CCNC(C)=O + water, O = CC(=O)CCC(O)CNC(C)=O: -0.570; -0.107
CC(=O)CC=CCNC(C)=O + hydrogen, [H][H] = CC(=O)NCC=CCC(C)O: -0.528; -0.193
CC(=O)CC=CCNC(C)=O + water, O = CC(=O)CC(O)CCNC(C)=O: -0.595; -0.109
CC(=O)CC=CCOC(C)=O + methylamine, CN = CN=C(C)CC=CCOC(C)=O + water, O: 0.006; 0.015
CC(=O)CC=CCOC(C)=O + water, O = CC(=O)OCC=CCC(C)(O)O: -0.280; 0.213
CC(=O)CC=CCOC(C)=O + methane, C = CC=CCC(C)=O + methyl acetate, COC(C)=O: 0.201; 0.041
CC(=O)CC=CCOC(C)=O + chlorine, ClCl = CC(=O)CC=CCOC(=O)CCl + hydrogen chloride, Cl: -0.977; -0.977
CC(=O)CC=CCOP(=O)(O)O + methanol, CO = COC(C)(O)CC=CCOP(=O)(O)O: -0.306; 0.269
CC(=O)CC=CCOP(=O)(O)O + methane, C = acetaldehyde, CC=O + CCC=CCOP(=O)(O)O: 0.715; 0.502
CC(=O)CC=CCOP(=O)(O)O + hydrogen bromide, Br = CC(=O)CC(Br)CCOP(=O)(O)O: -0.664; -0.193
CC(=O)CC=CCOP(=O)(O)O + water, O = CC(=O)CC=CCO + phosphoric acid, O=P(O)(O)O: 0.415; 0.284
CC(=O)CC=CCO[N+](=O)[O-] + hydrogen bromide, Br = CC(=O)CCC(Br)CO[N+](=O)[O-]: -0.778; -0.252
CC(=O)CC=CCO[N+](=O)[O-] + bromine, BrBr = CC(=O)CC(Br)C(Br)CO[N+](=O)[O-]: -1.228; -0.690
CC(=O)CC=CCO[N+](=O)[O-] + hydrogen, [H][H] = CC(=O)CCCCO[N+](=O)[O-]: -1.367; -0.927
CC(=O)CC=CCO[N+](=O)[O-] + water, O = CC(=O)CC(O)CCO[N+](=O)[O-]: -0.647; -0.115